Calculated torsional energies (isolated molecules, the rest relaxed at each angle, atoms numbered as in the SMILES, hydrogens last, ±0.4 kJ/mol)

Cc1cccc(O)c1

{"c5_c6_o7_h15_angle_degrees": 0, "relative_energy_kj_per_mol": 0.0}
{"c5_c6_o7_h15_angle_degrees": 15, "relative_energy_kj_per_mol": 0.9}
{"c5_c6_o7_h15_angle_degrees": 30, "relative_energy_kj_per_mol": 3.4}
{"c5_c6_o7_h15_angle_degrees": 45, "relative_energy_kj_per_mol": 7.0}
{"c5_c6_o7_h15_angle_degrees": 60, "relative_energy_kj_per_mol": 10.7}
{"c5_c6_o7_h15_angle_degrees": 75, "relative_energy_kj_per_mol": 13.5}
{"c5_c6_o7_h15_angle_degrees": 90, "relative_energy_kj_per_mol": 14.7}
{"c5_c6_o7_h15_angle_degrees": 105, "relative_energy_kj_per_mol": 14.0}
{"c5_c6_o7_h15_angle_degrees": 120, "relative_energy_kj_per_mol": 11.5}
{"c5_c6_o7_h15_angle_degrees": 135, "relative_energy_kj_per_mol": 7.8}
{"c5_c6_o7_h15_angle_degrees": 150, "relative_energy_kj_per_mol": 4.0}
{"c5_c6_o7_h15_angle_degrees": 165, "relative_energy_kj_per_mol": 1.2}
{"c5_c6_o7_h15_angle_degrees": 180, "relative_energy_kj_per_mol": 0.2}
{"c5_c6_o7_h15_angle_degrees": 195, "relative_energy_kj_per_mol": 1.2}
{"c5_c6_o7_h15_angle_degrees": 210, "relative_energy_kj_per_mol": 4.0}
{"c5_c6_o7_h15_angle_degrees": 225, "relative_energy_kj_per_mol": 7.8}
{"c5_c6_o7_h15_angle_degrees": 240, "relative_energy_kj_per_mol": 11.5}
{"c5_c6_o7_h15_angle_degrees": 255, "relative_energy_kj_per_mol": 14.0}
{"c5_c6_o7_h15_angle_degrees": 270, "relative_energy_kj_per_mol": 14.7}
{"c5_c6_o7_h15_angle_degrees": 285, "relative_energy_kj_per_mol": 13.5}
{"c5_c6_o7_h15_angle_degrees": 300, "relative_energy_kj_per_mol": 10.7}
{"c5_c6_o7_h15_angle_degrees": 315, "relative_energy_kj_per_mol": 7.0}
{"c5_c6_o7_h15_angle_degrees": 330, "relative_energy_kj_per_mol": 3.4}
{"c5_c6_o7_h15_angle_degrees": 345, "relative_energy_kj_per_mol": 0.9}

COCc1ccc(C#N)cc1

{"o2_c3_c4_c5_angle_degrees": 0, "relative_energy_kj_per_mol": 0.0}
{"o2_c3_c4_c5_angle_degrees": 15, "relative_energy_kj_per_mol": 0.2}
{"o2_c3_c4_c5_angle_degrees": 30, "relative_energy_kj_per_mol": 0.8}
{"o2_c3_c4_c5_angle_degrees": 45, "relative_energy_kj_per_mol": 1.7}
{"o2_c3_c4_c5_angle_degrees": 60, "relative_energy_kj_per_mol": 2.5}
{"o2_c3_c4_c5_angle_degrees": 75, "relative_energy_kj_per_mol": 3.1}
{"o2_c3_c4_c5_angle_degrees": 90, "relative_energy_kj_per_mol": 3.3}
{"o2_c3_c4_c5_angle_degrees": 105, "relative_energy_kj_per_mol": 3.1}
{"o2_c3_c4_c5_angle_degrees": 120, "relative_energy_kj_per_mol": 2.5}
{"o2_c3_c4_c5_angle_degrees": 135, "relative_energy_kj_per_mol": 1.8}
{"o2_c3_c4_c5_angle_degrees": 150, "relative_energy_kj_per_mol": 0.9}
{"o2_c3_c4_c5_angle_degrees": 165, "relative_energy_kj_per_mol": 0.2}
{"o2_c3_c4_c5_angle_degrees": 180, "relative_energy_kj_per_mol": 0.0}
{"o2_c3_c4_c5_angle_degrees": 195, "relative_energy_kj_per_mol": 0.2}
{"o2_c3_c4_c5_angle_degrees": 210, "relative_energy_kj_per_mol": 0.9}
{"o2_c3_c4_c5_angle_degrees": 225, "relative_energy_kj_per_mol": 1.8}
{"o2_c3_c4_c5_angle_degrees": 240, "relative_energy_kj_per_mol": 2.5}
{"o2_c3_c4_c5_angle_degrees": 255, "relative_energy_kj_per_mol": 3.1}
{"o2_c3_c4_c5_angle_degrees": 270, "relative_energy_kj_per_mol": 3.3}
{"o2_c3_c4_c5_angle_degrees": 285, "relative_energy_kj_per_mol": 3.1}
{"o2_c3_c4_c5_angle_degrees": 300, "relative_energy_kj_per_mol": 2.5}
{"o2_c3_c4_c5_angle_degrees": 315, "relative_energy_kj_per_mol": 1.7}
{"o2_c3_c4_c5_angle_degrees": 330, "relative_energy_kj_per_mol": 0.8}
{"o2_c3_c4_c5_angle_degrees": 345, "relative_energy_kj_per_mol": 0.2}

CBCF

{"c1_b2_c3_f4_angle_degrees": 0, "relative_energy_kj_per_mol": 0.0}
{"c1_b2_c3_f4_angle_degrees": 15, "relative_energy_kj_per_mol": 1.7}
{"c1_b2_c3_f4_angle_degrees": 30, "relative_energy_kj_per_mol": 5.6}
{"c1_b2_c3_f4_angle_degrees": 45, "relative_energy_kj_per_mol": 12.9}
{"c1_b2_c3_f4_angle_degrees": 60, "relative_energy_kj_per_mol": 20.6}
{"c1_b2_c3_f4_angle_degrees": 75, "relative_energy_kj_per_mol": 25.3}
{"c1_b2_c3_f4_angle_degrees": 90, "relative_energy_kj_per_mol": 26.4}
{"c1_b2_c3_f4_angle_degrees": 105, "relative_energy_kj_per_mol": 26.3}
{"c1_b2_c3_f4_angle_degrees": 120, "relative_energy_kj_per_mol": 20.0}
{"c1_b2_c3_f4_angle_degrees": 135, "relative_energy_kj_per_mol": 14.2}
{"c1_b2_c3_f4_angle_degrees": 150, "relative_energy_kj_per_mol": 8.5}
{"c1_b2_c3_f4_angle_degrees": 165, "relative_energy_kj_per_mol": 4.7}
{"c1_b2_c3_f4_angle_degrees": 180, "relative_energy_kj_per_mol": 3.5}
{"c1_b2_c3_f4_angle_degrees": 195, "relative_energy_kj_per_mol": 4.7}
{"c1_b2_c3_f4_angle_degrees": 210, "relative_energy_kj_per_mol": 8.5}
{"c1_b2_c3_f4_angle_degrees": 225, "relative_energy_kj_per_mol": 14.2}
{"c1_b2_c3_f4_angle_degrees": 240, "relative_energy_kj_per_mol": 20.0}
{"c1_b2_c3_f4_angle_degrees": 255, "relative_energy_kj_per_mol": 26.3}
{"c1_b2_c3_f4_angle_degrees": 270, "relative_energy_kj_per_mol": 26.4}
{"c1_b2_c3_f4_angle_degrees": 285, "relative_energy_kj_per_mol": 25.3}
{"c1_b2_c3_f4_angle_degrees": 300, "relative_energy_kj_per_mol": 20.6}
{"c1_b2_c3_f4_angle_degrees": 315, "relative_energy_kj_per_mol": 12.9}
{"c1_b2_c3_f4_angle_degrees": 330, "relative_energy_kj_per_mol": 5.6}
{"c1_b2_c3_f4_angle_degrees": 345, "relative_energy_kj_per_mol": 1.7}